# Reaction energies (computed, isolated molecules, 298.15 K, ±3 kJ/mol)

reaction: ΔH (kJ/mol); Gibbs energy of reaction (kJ/mol); log10 K
- CS(=O)(=O)c1ccc(Cc2ccccc2)nn1 + chlorine (ClCl) -> CS(=O)(=O)c1ccc(Cc2ccccc2Cl)nn1 + hydrogen chloride (Cl): -124.8; -121.0; 21.2
- CS(=O)(=O)c1ccc(Cl)nn1 + nitric acid (O[N+](=O)[O-]) -> CS(=O)(=O)c1nnc(Cl)cc1[N+](=O)[O-] + water (O): -68.5; -61.9; 10.8
- CS(=O)(=O)c1ccc(F)nn1 + chlorine (ClCl) -> CS(=O)(=O)c1cc(Cl)c(F)nn1 + hydrogen chloride (Cl): -105.0; -102.5; 18.0